Isomers, calculated (gas phase, 298.15 K):

C12H11N3O2 (±1.1 kJ/mol):

isomer: ΔH relative to the lowest isomer listed (kJ/mol)
N#CC[C@H]1C(=O)NC(=O)[C@H]1c1ccc(N)cc1: 2.0
N#CC[C@H]1C(=O)NC(=O)[C@@H]1c1ccc(N)cc1: 0.0

C12H11NO (±1 kJ/mol):

C#C/C=C\[C@H](C=O)c1ccc(N)cc1: 0.0
C#C/C=C/[C@H](C=O)c1ccc(N)cc1: 2.4

C12H10F4O2 (±1.2 kJ/mol):

C=C(CO/C=C/c1ccc(F)cc1)OC(F)(F)F: 3.4
C=C(CO/C=C\c1ccc(F)cc1)OC(F)(F)F: 0.0

C14H19N3OS2 (±1.3 kJ/mol):

O=C(N[C@]12CS[C@H]3CCC[C@H]3[C@@H]1CCS2)n1cccn1: 12.4
O=C(N[C@]12CS[C@H]3CCC[C@H]3[C@H]1CCS2)n1cccn1: 11.1
O=C(N[C@]12CS[C@H]3CCC[C@@H]3[C@@H]1CCS2)n1cccn1: 44.3
O=C(N[C@]12CS[C@H]3CCC[C@@H]3[C@H]1CCS2)n1cccn1: 0.0

C7H9NO5 (±1 kJ/mol):

COC(=O)[C@H]1C(=O)NC(=O)[C@H]1OC: 8.1
COC(=O)[C@H]1C(=O)NC(=O)[C@@H]1OC: 0.0

C11H12FNO (±3 kJ/mol):

N#Cc1ccc([C@H](CO)CCF)cc1: 11.0
O=C1C[C@H](c2ccccc2)CCN1F: 129.1
N#CC[C@H](CO)Cc1ccc(F)cc1: 0.0
C=CO[C@H](F)/C=C/c1ccc(N)cc1: 85.1
CN(C)C(=C=O)Cc1ccc(F)cc1: 135.3
C=C[C@H](F)N/C=C\Oc1ccccc1: 127.1
O=C(N[C@H](F)C1CC1)c1ccccc1: 1.5
O/N=C(\CC1CC1)c1ccc(F)cc1: 203.5

C3H7NO2Si (±1.4 kJ/mol):

O=C(O)[C@H]1N[C@@H]1[SiH3]: 66.8
O=C(O)N1C[C@H]1[SiH3]: 70.3
O=C/C(C[SiH3])=N/O: 175.5
O=[N+]([O-])[C@H]1C[C@@H]1[SiH3]: 343.1
O=CC/C([SiH3])=N/O: 199.9
NC(=O)CC(=O)[SiH3]: 0.0

C8H10O3 (±2 kJ/mol):

CC(=O)O/C=C\[C@H]1C[C@@H]1C=O: 92.7
C#C[C@H]1COC(=O)[C@@H]1CCO: 121.6
C#C[C@H]1COC(=O)[C@@H]1COC: 166.1
C#C[C@H]1C(=O)OC[C@@H]1CCO: 133.2
O=C(O)[C@H]1C[C@H]1/C=C/[C@@H]1CO1: 160.4
CC#C[C@H]1C(=O)OC[C@@H]1OC: 158.0
C=C[C@H]1COC(=O)[C@@H]1C(C)=O: 0.0
C=C[C@H]1COC(=O)[C@@H]1[C@H]1CO1: 123.3
O=C[C@H]1C(=O)OC[C@@H]1C1CC1: 56.0
CC(=O)[C@H]1C[C@@H]1/C=C/C(=O)O: 21.4
COC(=O)/C=C/[C@H]1C[C@@H]1C=O: 95.6
C#CC[C@H]1C(=O)OC[C@@H]1CO: 121.0